**Conformers (computed, isolated molecules, atoms numbered as in the SMILES, hydrogens last, from a machine-learned potential, ±0.1 kcal/mol)**

CO/C(Cc1ccncc1)=N/CCC#N:

conformer: shape, energy above the lowest (kcal/mol)
1: C1-O2-C3-C4 180°; O2-C3-C4-C5 107°; C3-C4-C5-C6 148°; C3-N11-C12-C13 -110°; N11-C12-C13-C14 68°, 0.00
2: C1-O2-C3-C4 178°; O2-C3-C4-C5 -106°; C3-C4-C5-C6 -121°; C3-N11-C12-C13 -106°; N11-C12-C13-C14 180°, 0.35
3: C1-O2-C3-C4 178°; O2-C3-C4-C5 -105°; C3-C4-C5-C6 18°; C3-N11-C12-C13 -143°; N11-C12-C13-C14 61°, 0.40
4: C1-O2-C3-C4 -179°; O2-C3-C4-C5 -31°; C3-C4-C5-C6 98°; C3-N11-C12-C13 -109°; N11-C12-C13-C14 67°, 0.70
5: C1-O2-C3-C4 178°; O2-C3-C4-C5 -101°; C3-C4-C5-C6 -142°; C3-N11-C12-C13 -145°; N11-C12-C13-C14 -177°, 1.21

CO/C(Cc1ccncc1)=N\CCC#N:

1: C1-O2-C3-C4 -28°; O2-C3-C4-C5 -64°; C3-C4-C5-C6 -43°; C3-N11-C12-C13 -97°; N11-C12-C13-C14 61°, 0.00
2: C1-O2-C3-C4 -5°; O2-C3-C4-C5 -73°; C3-C4-C5-C6 -36°; C3-N11-C12-C13 141°; N11-C12-C13-C14 -63°, 0.02
3: C1-O2-C3-C4 -7°; O2-C3-C4-C5 -73°; C3-C4-C5-C6 140°; C3-N11-C12-C13 179°; N11-C12-C13-C14 -179°, 0.93
4: C1-O2-C3-C4 -15°; O2-C3-C4-C5 -70°; C3-C4-C5-C6 -41°; C3-N11-C12-C13 -148°; N11-C12-C13-C14 65°, 1.19
5: C1-O2-C3-C4 14°; O2-C3-C4-C5 70°; C3-C4-C5-C6 37°; C3-N11-C12-C13 164°; N11-C12-C13-C14 -67°, 1.20

CC(C)C1CCN(S(C)(=O)=O)CC1:

1: C1-C2-C4-C5 179°; C6-N7-S8-C9 -70°; C2 on C4 equatorial; S8 on N7 equatorial, 0.00
2: C1-C2-C4-C5 58°; C6-N7-S8-C9 -90°; C2 on C4 equatorial; S8 on N7 axial, 1.38
3: C1-C2-C4-C5 177°; C6-N7-S8-C9 83°; C2 on C4 equatorial; S8 on N7 equatorial, 1.54
4: C1-C2-C4-C5 56°; C6-N7-S8-C9 78°; C2 on C4 equatorial; S8 on N7 axial, 1.69
5: C1-C2-C4-C5 -59°; C6-N7-S8-C9 79°; C2 on C4 equatorial; S8 on N7 axial, 1.81

CC(=O)Nc1ccc(CC[C@]2(/C=N\O)CN2)c(B(O)O)c1:

1: C1-C2-N4-C5 179°; C2-N4-C5-C6 -168°; C7-C8-C9-C10 -89°; C8-C9-C10-C11 -174°; C9-C10-C11-C12 -165°, 0.00
2: C1-C2-N4-C5 177°; C2-N4-C5-C6 6°; C7-C8-C9-C10 -87°; C8-C9-C10-C11 177°; C9-C10-C11-C12 -59°, 0.07
3: C1-C2-N4-C5 -1°; C2-N4-C5-C6 -131°; C7-C8-C9-C10 -92°; C8-C9-C10-C11 180°; C9-C10-C11-C12 68°; hydrogen bond N16-H···O14 2.15 Å, 2.89
4: C1-C2-N4-C5 -180°; C2-N4-C5-C6 -175°; C7-C8-C9-C10 92°; C8-C9-C10-C11 -180°; C9-C10-C11-C12 69°, 3.63